# Electron affinities of radicals (calculated, gas phase, 298.15 K, ±0.6 kcal/mol)

radical                            anion                               electron affinity (kcal/mol)
NC(=O)[C](NCOCCl)c1c[nH]c(CCO)n1   NC(=O)[C-](NCOCCl)c1c[nH]c(CCO)n1   31.5
NC(=O)C(NCOCCl)C1=C[N]C(CCO)=N1    NC(=O)C(NCOCCl)c1c[n-]c(CCO)n1      78.3
[NH]C(=O)C(NCOCCl)c1c[nH]c(CCO)n1  [NH-]C(=O)C(NCOCCl)c1c[nH]c(CCO)n1  79.2